Bond strengths of N#CC(N)CC(F)F, computed (isolated molecules, 298.15 K, machine-learned potential, ±1.9 kJ/mol)

bond: radicals formed | bond dissociation enthalpy (kJ/mol)
- C-F: N#CC(N)C[CH]F + fluorine atom, [F] | 507
- C-C: [C]#N + N[CH]CC(F)F | 464
- C-H: N#CC(N)[CH]C(F)F + hydrogen atom, [H] | 435
- N-H: N#CC([NH])CC(F)F + hydrogen atom, [H] | 431
- C-H: N#CC(N)C[C](F)F + hydrogen atom, [H] | 429
- C-C: [CH2]C(N)C#N + F[CH]F | 403
- C-H: N#C[C](N)CC(F)F + hydrogen atom, [H] | 347
- C-N: N#C[CH]CC(F)F + amino radical, [NH2] | 329
- C-C: N#C[CH]N + [CH2]C(F)F | 316